Deprotonation enthalpies of CC(=O)OC1C(=O)NC(=O)C1CO (computed, isolated molecules, 298.15 K, from a machine-learned potential, ±0.6 kcal/mol):

| ion formed | atom | deprotonation enthalpy (kcal/mol) |
| --- | --- | --- |
| CC(=O)OC1C(=O)[N-]C(=O)C1CO | N | 329.7 |
| CC(=O)OC1C(=O)NC(=O)[C-]1CO | C | 345.7 |
| [CH2-]C(=O)OC1C(=O)NC(=O)C1CO | C | 350.5 |
| CC(=O)O[C-]1C(=O)NC(=O)C1CO | C | 350.6 |
| CC(=O)OC1C(=O)NC(=O)C1C[O-] | O | 358.0 |